Tautomeric equilibria (calculated, isolated molecules, 298.15 K, from a machine-learned potential, ±2 kJ/mol)

tautomer A,tautomer B,ΔH (A to B) (kJ/mol),ΔG (A to B) (kJ/mol)
C=CC1=C(O)CCC(N(C)C)C1,C=CC1CC(N(C)C)CCC1=O,-20,-19
CC=C1CC(N(C)C)CC=C1O,C=CC1CC(N(C)C)CCC1=O,-17,-14
CC=C1CC(N(C)C)CCC1=O,C=CC1CC(N(C)C)CCC1=O,17,18
C=CC1CC(N(C)C)CC=C1O,C=CC1CC(N(C)C)CCC1=O,-40,-39